# Electron affinities of radicals (calculated, isolated molecules, 298.15 K, ±3 kJ/mol)

radical                                 anion                                   electron affinity (kJ/mol)
[CH2]C(=O)CCCC(Cl)c1ccc(Cl)cc1          [CH2-]C(=O)CCCC(Cl)c1ccc(Cl)cc1         233.0
CC(=O)[CH]CCC(Cl)c1ccc(Cl)cc1           CC(=O)[CH-]CCC(Cl)c1ccc(Cl)cc1          214.1
[CH2]C(=O)OCOc1cccc(N(C)C)c1            [CH2-]C(=O)OCOc1cccc(N(C)C)c1           202.0
CC1=C[N]C(N(C)C)=C1                     Cc1c[n-]c(N(C)C)c1                      137.3
COC(=O)[CH]C=NCCN                       COC(=O)[CH-]C=NCCN                      240.5
COC(=O)CC=NCC[NH]                       COC(=O)CC=NCC[NH-]                      114.3
[CH2]C(=O)Oc1c[nH]c2cc(C(F)(F)F)ccc12   [CH2-]C(=O)Oc1c[nH]c2cc(C(F)(F)F)ccc12  221.1
CC(=O)OC1=C[N]c2cc(C(F)(F)F)ccc21       CC(=O)Oc1c[n-]c2cc(C(F)(F)F)ccc12       289.2
CC1=Nc2ccc(C(C)(C)C)cc2[N]1             Cc1nc2ccc(C(C)(C)C)cc2[n-]1             289.6
CC(C)(C)C1=Cc2cccc([N+](=O)[O-])c2[N]1  CC(C)(C)c1cc2cccc([N+](=O)[O-])c2[n-]1  302.4